Acidities of Cc1cc(O)no1, calculated (gas phase, 298.15 K, ±1.8 kJ/mol)

ion formed	atom	deprotonation enthalpy (kJ/mol)
Cc1cc([O-])no1	O	1449.8